Computed conformers of C#CC[C@@H](c1nnns1)[C@@H]1CC[C@@H]2NCS[C@@]21C(C)=O (isolated molecules, atoms numbered as in the SMILES, hydrogens last, from a machine-learned potential, ±0.004 eV):

conformer,shape,ΔE (eV)
1,C2-C3-C4-C5 174°; C3-C4-C5-N6 90°; C3-C4-C10-C11 -57°; S16-C17-C18-C19 67°; hydrogen bond N14-H···N6 2.22 Å,0.000
2,C2-C3-C4-C5 159°; C3-C4-C5-N6 -121°; C3-C4-C10-C11 -177°; S16-C17-C18-C19 39°,0.009
3,C2-C3-C4-C5 -67°; C3-C4-C5-N6 -126°; C3-C4-C10-C11 -171°; S16-C17-C18-C19 -39°,0.045
4,C2-C3-C4-C5 60°; C3-C4-C5-N6 63°; C3-C4-C10-C11 -69°; S16-C17-C18-C19 50°,0.051
5,C2-C3-C4-C5 60°; C3-C4-C5-N6 72°; C3-C4-C10-C11 174°; S16-C17-C18-C19 -173°,0.083